Calculated enthalpies of homolysis (gas phase, 298.15 K, ±0.6 kcal/mol)

**CC(=O)OCNC(=O)NCO**

bond: radicals formed, enthalpy of homolysis (kcal/mol)
C-O: CC([O])=O + [CH2]NC(=O)NCO, 87.2
C-O: [CH2]NC(=O)NCOC(C)=O + [OH], 94.5
C-H: CC(=O)OCNC(=O)N[CH]O + [H], 94.9
C-C: [CH3] + O=[C]OCNC(=O)NCO, 95.2
C-N: CC(=O)OCNC([NH])=O + [CH2]O, 95.4
C-N: [CH2]OC(C)=O + [NH]C(=O)NCO, 96.3
C-N: CC(=O)OCN[C]=O + [NH]CO, 97.8
C-H: [CH2]C(=O)OCNC(=O)NCO + [H], 98.8
C-H: CC(=O)O[CH]NC(=O)NCO + [H], 98.9
C-N: CC(=O)OC[NH] + O=[C]NCO, 99.4
C-O: C[C]=O + [O]CNC(=O)NCO, 101.3
N-H: CC(=O)OCNC(=O)[N]CO + [H], 105.6
N-H: CC(=O)OC[N]C(=O)NCO + [H], 107.3
O-H: CC(=O)OCNC(=O)NC[O] + [H], 108.0

**CC(CS(C)(=O)=O)OC(=O)CC1CCC1**

C-S: CC(C[S](=O)=O)OC(=O)CC1CCC1 + [CH3], 72.6
C-S: [CH2]C(C)OC(=O)CC1CCC1 + C[S](=O)=O, 73.1
C-C: [CH2]C(=O)OC(C)CS(C)(=O)=O + [CH]1CCC1, 88.2
C-O: C[CH]CS(C)(=O)=O + [O]C(=O)CC1CCC1, 88.6
C-C: [CH3] + CS(=O)(=O)C[CH]OC(=O)CC1CCC1, 89.5
C-C: C[CH]OC(=O)CC1CCC1 + [CH2]S(C)(=O)=O, 92.1
C-H: CC(CS(C)(=O)=O)OC(=O)[CH]C1CCC1 + [H], 93.0
C-C: CC(CS(C)(=O)=O)O[C]=O + [CH2]C1CCC1, 94.2
C-H: C[C](CS(C)(=O)=O)OC(=O)CC1CCC1 + [H], 98.0
C-H: CC(CS(C)(=O)=O)OC(=O)C[C]1CCC1 + [H], 98.8
C-H: CC(CS(C)(=O)=O)OC(=O)CC1C[CH]C1 + [H], 100.2
C-H: CC(CS(C)(=O)=O)OC(=O)CC1[CH]CC1 + [H], 100.5
C-H: CC([CH]S(C)(=O)=O)OC(=O)CC1CCC1 + [H], 100.7
C-O: CC([O])CS(C)(=O)=O + O=[C]CC1CCC1, 101.4
C-H: [CH2]C(CS(C)(=O)=O)OC(=O)CC1CCC1 + [H], 103.4
C-H: [CH2]S(=O)(=O)CC(C)OC(=O)CC1CCC1 + [H], 103.9